Relaxed molecules, calculated positions (Å). Atoms in the order of the SMILES, hydrogens last

CS/C=C\C(=O)OCC(F)(F)F

{"atoms": ["C", "S", "C", "C", "C", "O", "O", "C", "C", "F", "F", "F", "H", "H", "H", "H", "H", "H", "H"],
 "positions": [[-0.987, -1.287, 4.122], [-0.345, -1.38, 2.437], [-0.778, 0.207, 1.909], [-0.548, 0.738, 0.693], [0.131, -0.019, -0.348], [0.539, -1.153, -0.246], [0.262, 0.704, -1.487], [0.919, 0.01, -2.532], [0.974, 0.949, -3.71], [-0.241, 1.305, -4.124], [1.591, 0.339, -4.728], [1.65, 2.062, -3.432], [-2.061, -1.117, 4.122], [-0.783, -2.252, 4.579], [-0.478, -0.514, 4.692], [-1.287, 0.811, 2.649], [-0.863, 1.745, 0.47], [0.372, -0.886, -2.816], [1.932, -0.264, -2.248]]}

Double bonds: C3=C4, C5=O6

O=C(O)[C@@H]1CN=NN1

{"atoms": ["O", "C", "O", "C", "C", "N", "N", "N", "H", "H", "H", "H", "H"],
 "positions": [[0.791, -2.001, 0.43], [0.221, -1.012, 0.803], [-0.648, -0.994, 1.827], [0.414, 0.371, 0.211], [-0.868, 1.002, -0.332], [-0.826, 0.667, -1.773], [0.313, 0.285, -2.086], [1.201, 0.324, -1.007], [-0.699, -1.897, 2.166], [0.883, 0.998, 0.967], [-1.781, 0.625, 0.115], [-0.845, 2.087, -0.243], [1.845, -0.453, -1.08]]}

Double bonds: O1=C2, N6=N7

O=C(O)COC(=O)CC1CCC1

{"atoms": ["O", "C", "O", "C", "O", "C", "O", "C", "C", "C", "C", "C", "H", "H", "H", "H", "H", "H", "H", "H", "H", "H", "H", "H"],
 "positions": [[1.867, 0.285, -3.2], [2.836, 0.293, -2.496], [4.037, -0.192, -2.859], [2.908, 0.867, -1.099], [1.632, 1.277, -0.657], [0.794, 0.251, -0.365], [1.146, -0.898, -0.377], [-0.584, 0.753, -0.043], [-1.475, -0.328, 0.518], [-2.886, 0.065, 1.009], [-2.716, -0.96, 2.153], [-1.189, -0.874, 1.934], [3.937, -0.533, -3.758], [3.532, 1.757, -1.116], [3.347, 0.127, -0.434], [-0.993, 1.166, -0.969], [-0.49, 1.59, 0.653], [-1.539, -1.158, -0.184], [-3.72, -0.058, 0.322], [-2.889, 1.085, 1.397], [-3.108, -0.699, 3.132], [-3.099, -1.937, 1.864], [-0.597, -1.781, 2.016], [-0.748, -0.098, 2.563]]}

Double bonds: O1=C2, C6=O7